# Electron affinities of radicals, computed (isolated molecules, 298.15 K, ±0.5 kcal/mol)

radical: anion; electron affinity (kcal/mol)
- CC1C[C](C(C)C)C(=O)O1: CC1C[C-](C(C)C)C(=O)O1; 37.1
- C=COC(C=C)c1ccc([NH])cc1: C=COC(C=C)c1ccc([NH-])cc1; 44.0
- [CH2]S(=O)(=O)c1cc(C2CC2)[nH]n1: [CH2-]S(=O)(=O)c1cc(C2CC2)[nH]n1; 50.4
- NCCS(=O)(=O)N[CH]C(=O)O: NCCS(=O)(=O)N[CH-]C(=O)O; 55.4
- COC(=O)c1cc(F)cc(C[O])c1: COC(=O)c1cc(F)cc(C[O-])c1; 57.2
- NC[CH]S(=O)(=O)NCC(=O)O: NC[CH-]S(=O)(=O)NCC(=O)O; 60.9
- [CH2]S(=O)(=O)c1cc(C=C)no1: C=Cc1cc(S([CH2-])(=O)=O)on1; 65.8
- [O]c1cccc(F)n1: [O-]c1cccc(F)n1; 68.4
- [C]#CC=CC#CC: [C-]#CC=CC#CC; 72.7
- CS(=O)(=O)C1=N[N]C(C2CC2)=C1: CS(=O)(=O)c1cc(C2CC2)[n-]n1; 82.9
- NCCS(=O)(=O)[N]CC(=O)O: NCCS(=O)(=O)[N-]CC(=O)O; 87.9